# Enthalpies of isomers of C8H12O4 (computed, isolated molecules, 298.15 K, ±0.01 eV)

isomer: enthalpy above the lowest of these (eV)
O=C(O)[C@H]1CCCC[C@H]1C(=O)O: 0.078
O=C(O)[C@@H]1CCCC[C@H]1C(=O)O: 0.000